Bonds broken and formed, computed (gas phase, 298.15 K, bond dissociation enthalpies in kJ/mol, ±2 kJ/mol)

Cc1ccc(C=NOC(=O)CCl)cc1 + chloromethane, CCl → methane, C + Cc1ccc(C=NOC(=O)CCl)c(Cl)c1; broken H-C in Cc1ccc(C=NOC(=O)CCl)cc1 473.9, C-Cl in chloromethane, CCl 349.7; formed H-C in methane, C 438.0, C-Cl in Cc1ccc(C=NOC(=O)CCl)c(Cl)c1 402.5; ΔH 823.6 - 840.5 = -16.9 kJ/mol

N#CC=NOC(=O)CC1CC1 + chloromethane, CCl → acetonitrile, CC#N + O=C(CC1CC1)ON=CCl; broken C-C in N#CC=NOC(=O)CC1CC1 503.4, C-Cl in chloromethane, CCl 349.7; formed C-C in acetonitrile, CC#N 511.7, C-Cl in O=C(CC1CC1)ON=CCl 372.1; ΔH 853.1 - 883.8 = -30.7 kJ/mol

N#CCC=NOC(=O)CC(=O)O + hydrogen sulfide, S → N#CCS + C=NOC(=O)CC(=O)O; broken C-C in N#CCC=NOC(=O)CC(=O)O 369.5, S-H in hydrogen sulfide, S 380.5; formed C-S in N#CCS 269.4, C-H in C=NOC(=O)CC(=O)O 441.4; ΔH 750.0 - 710.8 = 39.2 kJ/mol